**Electron affinities of radicals, calculated (gas phase, 298.15 K, ±0.4 kcal/mol)**

{"radical": "CC(=O)C(=O)[CH]S", "anion": "CC(=O)C(=O)[CH-]S", "electron_affinity_kcal_per_mol": 51.4}
{"radical": "[CH2]C(=O)C(=O)CS", "anion": "[CH2-]C(=O)C(=O)CS", "electron_affinity_kcal_per_mol": 60.4}
{"radical": "CC(=O)C(=O)C[S]", "anion": "CC(=O)C(=O)C[S-]", "electron_affinity_kcal_per_mol": 65.1}